Molecules relaxed and distorted: calculated positions (Å); atoms in the order of the SMILES, hydrogens last

**O[C@@H](/C=C\C1CC1)C(F)(F)F**

1.23 eV higher:
atom x y z
O1 -1.81 0.85 -0.77
C2 -1.21 -0.43 -1.03
C3 -0.60 -0.96 0.23
C4 0.40 -0.44 0.89
C5 1.22 0.76 0.47
C6 1.89 1.71 1.45
C7 2.71 0.85 0.58
C8 -2.27 -1.34 -1.55
F9 -1.74 -2.51 -1.82
F10 -3.25 -1.60 -0.69
F11 -2.81 -0.85 -2.66
H12 -2.21 0.84 0.22
H13 -0.48 -0.24 -1.70
H14 -1.04 -1.89 0.69
H15 0.84 -0.93 1.80
H16 0.78 1.25 -0.47
H17 1.69 1.26 2.48
H18 1.76 2.74 1.26
H19 3.21 1.27 -0.14
H20 3.11 -0.05 0.98

Relaxed:
atom x y z
O1 -1.83 0.85 -0.75
C2 -1.24 -0.41 -0.98
C3 -0.60 -1.01 0.25
C4 0.47 -0.46 0.84
C5 1.18 0.74 0.40
C6 1.80 1.63 1.46
C7 2.68 0.79 0.58
C8 -2.29 -1.36 -1.54
F9 -1.75 -2.55 -1.82
F10 -3.28 -1.56 -0.67
F11 -2.82 -0.88 -2.66
H12 -2.24 0.83 0.12
H13 -0.51 -0.26 -1.77
H14 -1.04 -1.91 0.66
H15 0.86 -0.94 1.74
H16 0.77 1.25 -0.46
H17 1.68 1.33 2.49
H18 1.77 2.69 1.28
H19 3.25 1.29 -0.19
H20 3.15 -0.07 1.02

**CC(=O)/C=C\[C@@H](O)S(C)(=O)=O**

Relaxed:
atom x y z
C1 -2.43 1.88 0.60
C2 -1.01 1.49 0.86
O3 -0.69 0.91 1.89
C4 -0.03 1.86 -0.20
C5 1.04 1.16 -0.60
C6 1.48 -0.20 -0.11
O7 1.54 -0.40 1.25
S8 0.35 -1.40 -0.91
C9 0.89 -2.94 -0.23
O10 0.62 -1.38 -2.32
O11 -0.99 -1.15 -0.44
H12 -2.49 2.94 0.36
H13 -2.78 1.32 -0.26
H14 -3.04 1.66 1.47
H15 -0.25 2.78 -0.72
H16 1.61 1.55 -1.43
H17 2.45 -0.44 -0.54
H18 0.78 0.06 1.66
H19 0.24 -3.69 -0.67
H20 0.77 -2.90 0.85
H21 1.92 -3.10 -0.52

0.44 eV higher:
atom x y z
C1 -2.43 1.88 0.60
C2 -1.01 1.49 0.86
O3 -0.71 0.95 1.81
C4 -0.03 1.86 -0.20
C5 1.04 1.16 -0.60
C6 1.48 -0.20 -0.11
O7 1.54 -0.40 1.25
S8 0.35 -1.40 -0.91
C9 0.89 -2.94 -0.23
O10 0.62 -1.38 -2.32
O11 -0.99 -1.15 -0.44
H12 -2.49 2.94 0.36
H13 -2.78 1.32 -0.26
H14 -3.04 1.66 1.47
H15 -0.25 2.78 -0.72
H16 1.61 1.55 -1.43
H17 2.45 -0.44 -0.54
H18 0.78 0.06 1.66
H19 0.24 -3.69 -0.67
H20 0.77 -2.90 0.85
H21 1.92 -3.10 -0.52

**C/C=C/C=C/C=C/Cc1ccccc1**

0.16 eV higher:
atom x y z
C1 -5.91 -0.46 -1.15
C2 -4.44 -0.63 -0.98
C3 -3.62 0.29 -0.46
C4 -2.19 0.11 -0.31
C5 -1.38 1.04 0.23
C6 0.05 0.87 0.38
C7 0.85 1.81 0.92
C8 2.34 1.70 1.11
C9 2.92 0.39 0.64
C10 3.35 0.24 -0.68
C11 3.85 -0.97 -1.13
C12 3.93 -2.06 -0.26
C13 3.50 -1.92 1.06
C14 3.00 -0.70 1.50
H15 -6.46 -1.23 -0.60
H16 -6.20 -0.54 -2.20
H17 -6.24 0.52 -0.78
H18 -4.01 -1.57 -1.32
H19 -4.03 1.24 -0.12
H20 -1.77 -0.83 -0.64
H21 -1.80 1.99 0.56
H22 0.48 -0.07 0.05
H23 0.40 2.74 1.25
H24 2.56 1.84 2.17
H25 2.82 2.53 0.59
H26 3.29 1.09 -1.35
H27 4.18 -1.07 -2.15
H28 4.32 -3.00 -0.61
H29 3.56 -2.69 1.68
H30 2.67 -0.60 2.53

Relaxed:
atom x y z
C1 -5.91 -0.46 -1.15
C2 -4.44 -0.63 -0.98
C3 -3.62 0.29 -0.46
C4 -2.19 0.11 -0.31
C5 -1.38 1.04 0.23
C6 0.05 0.87 0.38
C7 0.85 1.81 0.92
C8 2.34 1.70 1.11
C9 2.92 0.39 0.64
C10 3.35 0.24 -0.68
C11 3.85 -0.97 -1.13
C12 3.93 -2.06 -0.26
C13 3.50 -1.92 1.06
C14 3.00 -0.70 1.50
H15 -6.46 -1.23 -0.60
H16 -6.20 -0.54 -2.20
H17 -6.24 0.52 -0.78
H18 -4.01 -1.57 -1.32
H19 -4.03 1.24 -0.12
H20 -1.77 -0.83 -0.64
H21 -1.80 1.99 0.56
H22 0.48 -0.07 0.05
H23 0.40 2.74 1.25
H24 2.56 1.84 2.17
H25 2.82 2.53 0.59
H26 3.29 1.09 -1.35
H27 4.18 -1.07 -2.15
H28 4.32 -3.00 -0.61
H29 3.56 -2.76 1.74
H30 2.67 -0.60 2.53

**Cl[C@@H](c1ccccc1)[C@@H]1CO1**

Relaxed:
atom x y z
Cl1 0.68 0.43 2.89
C2 0.81 -0.32 1.26
C3 -0.41 -0.03 0.43
C4 -0.88 1.27 0.25
C5 -1.97 1.51 -0.57
C6 -2.60 0.46 -1.23
C7 -2.14 -0.84 -1.05
C8 -1.05 -1.08 -0.23
C9 2.06 0.20 0.60
C10 2.81 -0.67 -0.30
O11 3.28 -0.39 1.03
H12 0.92 -1.38 1.43
H13 -0.40 2.08 0.78
H14 -2.33 2.52 -0.70
H15 -3.45 0.65 -1.87
H16 -2.63 -1.66 -1.55
H17 -0.69 -2.10 -0.08
H18 2.10 1.27 0.45
H19 2.48 -1.69 -0.45
H20 3.40 -0.23 -1.10

0.27 eV higher:
atom x y z
Cl1 0.68 0.43 2.89
C2 0.81 -0.32 1.26
C3 -0.41 -0.03 0.43
C4 -0.88 1.27 0.25
C5 -1.97 1.51 -0.57
C6 -2.60 0.46 -1.23
C7 -2.14 -0.84 -1.05
C8 -1.05 -1.08 -0.23
C9 2.06 0.20 0.60
C10 2.81 -0.67 -0.30
O11 3.40 -0.45 1.07
H12 0.92 -1.38 1.43
H13 -0.40 2.08 0.78
H14 -2.33 2.52 -0.70
H15 -3.45 0.65 -1.87
H16 -2.63 -1.66 -1.55
H17 -0.69 -2.10 -0.08
H18 2.10 1.27 0.45
H19 2.48 -1.69 -0.45
H20 3.40 -0.23 -1.10

**C[S@@](=O)[C@@H]1C(=O)OC[C@@H]1CCl**

1.40 eV higher:
atom x y z
C1 -2.51 -1.11 -0.68
S2 -1.08 -0.13 -1.12
O3 -1.40 1.29 -0.83
C4 0.05 -0.68 0.21
C5 -0.53 -0.37 1.58
O6 -1.37 -0.99 2.16
O7 0.05 0.74 2.07
C8 0.99 1.29 1.14
C9 1.35 0.13 0.20
C10 1.88 0.60 -1.13
Cl11 2.51 -1.20 -2.45
H12 -2.25 -2.17 -0.76
H13 -3.27 -0.86 -1.41
H14 -2.83 -0.86 0.33
H15 0.19 -1.75 0.07
H16 1.84 1.66 1.71
H17 0.50 2.10 0.60
H18 2.11 -0.48 0.68
H19 2.77 1.22 -0.99
H20 1.14 1.17 -1.69

Relaxed:
atom x y z
C1 -2.51 -1.11 -0.68
S2 -1.08 -0.13 -1.12
O3 -1.40 1.29 -0.83
C4 0.05 -0.68 0.21
C5 -0.53 -0.37 1.58
O6 -1.37 -0.99 2.16
O7 0.05 0.74 2.07
C8 0.99 1.29 1.14
C9 1.35 0.13 0.20
C10 1.88 0.60 -1.13
Cl11 2.37 -0.79 -2.14
H12 -2.25 -2.17 -0.76
H13 -3.27 -0.86 -1.41
H14 -2.83 -0.86 0.33
H15 0.19 -1.75 0.07
H16 1.84 1.66 1.71
H17 0.50 2.10 0.60
H18 2.11 -0.48 0.68
H19 2.77 1.22 -0.99
H20 1.14 1.17 -1.69

**C=C(CO/C=C\Cc1ccccc1)C(F)(F)F**

Relaxed:
atom x y z
C1 1.39 -2.20 2.40
C2 0.89 -1.26 3.20
C3 0.01 -0.13 2.74
O4 -0.10 -0.08 1.33
C5 0.98 0.48 0.70
C6 1.21 0.29 -0.59
C7 0.35 -0.55 -1.49
C8 -0.55 0.30 -2.37
C9 -0.39 0.33 -3.75
C10 -1.21 1.13 -4.54
C11 -2.21 1.90 -3.95
C12 -2.38 1.87 -2.57
C13 -1.55 1.07 -1.78
C14 1.17 -1.27 4.67
F15 1.87 -2.33 5.08
F16 0.03 -1.25 5.38
F17 1.86 -0.17 5.03
H18 1.19 -2.17 1.34
H19 2.01 -2.99 2.79
H20 0.39 0.82 3.13
H21 -1.00 -0.27 3.12
H22 1.62 1.10 1.33
H23 2.05 0.83 -1.03
H24 0.98 -1.17 -2.13
H25 -0.26 -1.21 -0.88
H26 0.39 -0.26 -4.21
H27 -1.07 1.15 -5.61
H28 -2.85 2.52 -4.56
H29 -3.15 2.46 -2.11
H30 -1.68 1.05 -0.71

6.05 eV higher:
atom x y z
C1 1.36 -2.32 2.41
C2 0.86 -1.31 3.17
C3 -0.01 -0.15 2.69
O4 -0.26 -0.11 1.28
C5 1.03 0.46 0.69
C6 1.19 0.30 -0.63
C7 0.40 -0.60 -1.53
C8 -0.42 0.25 -2.39
C9 -0.38 0.18 -3.73
C10 -1.26 1.14 -4.56
C11 -2.29 1.90 -4.06
C12 -2.39 1.70 -2.62
C13 -1.64 1.13 -1.84
C14 1.16 -1.33 4.62
F15 1.79 -2.31 5.05
F16 0.11 -1.21 5.36
F17 1.80 -0.13 4.97
H18 1.15 -2.14 1.41
H19 2.15 -3.02 2.87
H20 0.38 0.76 3.10
H21 -0.95 -0.21 3.08
H22 1.68 1.02 1.35
H23 1.96 0.81 -0.98
H24 1.02 -1.10 -2.01
H25 -0.41 -1.11 -0.89
H26 0.39 -0.18 -4.22
H27 -1.07 1.29 -5.55
H28 -2.80 2.46 -4.51
H29 -3.14 2.54 -2.15
H30 -1.66 1.20 -0.75